**Reaction enthalpies from bond strengths (calculated, gas phase, 298.15 K, bond dissociation enthalpies in kJ/mol, ±2 kJ/mol)**

CN(C=O)CC1CCC1 + hydrogen fluoride, F → fluorocyclobutane, FC1CCC1 + N,N-dimethylformamide, CN(C)C=O; broken C-C in CN(C=O)CC1CCC1 348.9, F-H in hydrogen fluoride, F 570.3; formed C-F in fluorocyclobutane, FC1CCC1 488.4, C-H in N,N-dimethylformamide, CN(C)C=O 390.8; ΔH 919.2 - 879.2 = 40.0 kJ/mol

CCCCCS(C)(=O)=O + hydrogen peroxide, OO → CC(O)CCCS(C)(=O)=O + water, O; broken C-H in CCCCCS(C)(=O)=O 412.6, O-O in hydrogen peroxide, OO 209.5; formed C-O in CC(O)CCCS(C)(=O)=O 406.9, H-O in water, O 496.4; ΔH 622.1 - 903.3 = -281.2 kJ/mol

CSC1CCCC1C(=O)O + chloromethane, CCl → methane, C + CSC1CCC(Cl)C1C(=O)O; broken H-C in CSC1CCCC1C(=O)O 410.1, C-Cl in chloromethane, CCl 349.7; formed H-C in methane, C 438.0, C-Cl in CSC1CCC(Cl)C1C(=O)O 348.7; ΔH 759.8 - 786.7 = -26.9 kJ/mol

NC(O)C(=O)OCC=O + methane, C → COCC=O + NC(O)C=O; broken O-C in NC(O)C(=O)OCC=O 422.4, C-H in methane, C 438.0; formed O-C in COCC=O 351.3, C-H in NC(O)C=O 388.6; ΔH 860.4 - 739.9 = 120.5 kJ/mol

N#CCNC1CCCCC1 + chloromethane, CCl → CNC1CCCCC1 + N#CCCl; broken N-C in N#CCNC1CCCCC1 316.5, C-Cl in chloromethane, CCl 349.7; formed N-C in CNC1CCCCC1 340.7, C-Cl in N#CCCl 297.3; ΔH 666.2 - 638.0 = 28.2 kJ/mol